Electron affinities of radicals (calculated, gas phase, 298.15 K, ±0.6 kcal/mol)

| radical | anion | electron affinity (kcal/mol) |
| --- | --- | --- |
| CC(C)(CCc1ccon1)CSC1CCC2CCC[N]C21 | CC(C)(CCc1ccon1)CSC1CCC2CCC[N-]C21 | 34.7 |
| C=CCOC(=O)C([NH])C(=O)OC | C=CCOC(=O)C([NH-])C(=O)OC | 36.5 |
| N[C](C(=O)NCCl)c1cccs1 | N[C-](C(=O)NCCl)c1cccs1 | 39.4 |
| C=CCOC(=O)[C](N)C(=O)OC | C=CCOC(=O)[C-](N)C(=O)OC | 40.8 |
| C#C[CH]C(=O)Nc1cccc(C(N)=O)c1 | C#C[CH-]C(=O)Nc1cccc(C(N)=O)c1 | 57.5 |
| FC(F)(F)c1ccc(C[S])cc1 | FC(F)(F)c1ccc(C[S-])cc1 | 58.1 |
| N#Cc1ccc2ccc(C[O])cc2n1 | N#Cc1ccc2ccc(C[O-])cc2n1 | 60.8 |
| C#CCC(=O)[N]c1cccc(C(N)=O)c1 | C#CCC(=O)[N-]c1cccc(C(N)=O)c1 | 73.0 |
| C#CCC(=O)Nc1cccc(C([NH])=O)c1 | C#CCC(=O)Nc1cccc(C([NH-])=O)c1 | 74.1 |
| [C]#Cc1cccc(Cc2ccccc2)c1 | [C-]#Cc1cccc(Cc2ccccc2)c1 | 74.3 |
| NC(C(=O)[N]CCl)c1cccs1 | NC(C(=O)[N-]CCl)c1cccs1 | 84.4 |
| [C]#CCC(=O)Nc1cccc(C(N)=O)c1 | [C-]#CCC(=O)Nc1cccc(C(N)=O)c1 | 89.0 |
| [O]C(=O)C1C(Cl)OCCNC1C(F)F | O=C([O-])C1C(Cl)OCCNC1C(F)F | 92.0 |